# Conformers (computed, gas phase, atoms numbered as in the SMILES, hydrogens last, machine-learned potential, ±0.004 eV)

## C=CC[C@H]1CCC=C[C@H]1Oc1ccccc1

conformer	shape	ΔE (eV)
1	C1-C2-C3-C4 -110°; C2-C3-C4-C5 -174°; C8-C9-O10-C11 -83°; C9-O10-C11-C12 7°	0.000
2	C1-C2-C3-C4 -120°; C2-C3-C4-C5 69°; C8-C9-O10-C11 -76°; C9-O10-C11-C12 179°	0.011
3	C1-C2-C3-C4 -122°; C2-C3-C4-C5 59°; C8-C9-O10-C11 -168°; C9-O10-C11-C12 13°	0.011
4	C1-C2-C3-C4 -121°; C2-C3-C4-C5 61°; C8-C9-O10-C11 -78°; C9-O10-C11-C12 -177°	0.016

## C=CC[C@H]1CCC=C[C@@H]1Oc1ccccc1

conformer	shape	ΔE (eV)
1	C1-C2-C3-C4 -106°; C2-C3-C4-C5 -59°; C8-C9-O10-C11 83°; C9-O10-C11-C12 175°	0.000
2	C1-C2-C3-C4 113°; C2-C3-C4-C5 68°; C8-C9-O10-C11 80°; C9-O10-C11-C12 175°	0.030
3	C1-C2-C3-C4 6°; C2-C3-C4-C5 74°; C8-C9-O10-C11 80°; C9-O10-C11-C12 175°	0.043
4	C1-C2-C3-C4 113°; C2-C3-C4-C5 58°; C8-C9-O10-C11 157°; C9-O10-C11-C12 3°	0.056
5	C1-C2-C3-C4 -115°; C2-C3-C4-C5 174°; C8-C9-O10-C11 84°; C9-O10-C11-C12 -7°	0.067

## C[C@H]1NC[C@H](C#CC2CCC2)C[C@H]1S(C)(=O)=O

conformer	shape	ΔE (eV)
1	C12-C13-S14-C15 -149°; C1 on C2 equatorial; C6 on C5 equatorial; S14 on C13 axial; hydrogen bond N3-H···O16 2.25 Å	0.000
2	C12-C13-S14-C15 -75°; C1 on C2 axial; C6 on C5 axial; S14 on C13 equatorial	0.006
3	C12-C13-S14-C15 -41°; C1 on C2 equatorial; C6 on C5 equatorial; S14 on C13 axial	0.014
4	C12-C13-S14-C15 -41°; C1 on C2 equatorial; C6 on C5 equatorial; S14 on C13 axial	0.015
5	C12-C13-S14-C15 176°; C1 on C2 axial; C6 on C5 axial; S14 on C13 equatorial	0.046

## C[C@H]1NC[C@H](C#CC2CCC2)C[C@@H]1S(C)(=O)=O

conformer	shape	ΔE (eV)
1	C12-C13-S14-C15 46°; C1 on C2 equatorial; C6 on C5 equatorial; S14 on C13 equatorial	0.000
2	C12-C13-S14-C15 -73°; C1 on C2 equatorial; C6 on C5 equatorial; S14 on C13 equatorial	0.001
3	C12-C13-S14-C15 -77°; C1 on C2 equatorial; C6 on C5 equatorial; S14 on C13 equatorial	0.015
4	C12-C13-S14-C15 150°; C1 on C2 equatorial; C6 on C5 equatorial; S14 on C13 equatorial	0.028
5	C12-C13-S14-C15 149°; C1 on C2 equatorial; C6 on C5 equatorial; S14 on C13 equatorial	0.030